## Conformers (computed, gas phase, atoms numbered as in the SMILES, hydrogens last, ±0.4 kJ/mol)

### CS[C@H]1CCCC[C@H]2C[C@@H](CCc3cnncn3)[C@H](C)C[C@H]21

conformer	shape	ΔE (kJ/mol)
1	C1-S2-C3-C4 61°; C9-C10-C11-C12 -57°; C10-C11-C12-C13 -59°; C11-C12-C13-C14 -74°; C7 on C8 equatorial; C11 on C10 equatorial; C20 on C19 equatorial; C3 on C22 axial	0.0
2	C1-S2-C3-C4 61°; C9-C10-C11-C12 -61°; C10-C11-C12-C13 -177°; C11-C12-C13-C14 95°; C7 on C8 equatorial; C11 on C10 equatorial; C20 on C19 equatorial; C3 on C22 axial	2.6
3	C1-S2-C3-C4 167°; C9-C10-C11-C12 -65°; C10-C11-C12-C13 -57°; C11-C12-C13-C14 -74°	3.1
4	C1-S2-C3-C4 59°; C9-C10-C11-C12 70°; C10-C11-C12-C13 -74°; C11-C12-C13-C14 131°; C7 on C8 equatorial; C11 on C10 equatorial; C20 on C19 equatorial; C3 on C22 axial	4.7
5	C1-S2-C3-C4 169°; C9-C10-C11-C12 -73°; C10-C11-C12-C13 -62°; C11-C12-C13-C14 115°	5.2

### CS[C@H]1CCCC[C@H]2C[C@@H](CCc3cnncn3)[C@@H](C)C[C@H]21

conformer	shape	ΔE (kJ/mol)
1	C1-S2-C3-C4 67°; C9-C10-C11-C12 -173°; C10-C11-C12-C13 62°; C11-C12-C13-C14 -114°	0.0
2	C1-S2-C3-C4 72°; C9-C10-C11-C12 -170°; C10-C11-C12-C13 66°; C11-C12-C13-C14 -110°	0.1
3	C1-S2-C3-C4 72°; C9-C10-C11-C12 -170°; C10-C11-C12-C13 -178°; C11-C12-C13-C14 -89°	0.8
4	C1-S2-C3-C4 72°; C9-C10-C11-C12 -65°; C10-C11-C12-C13 -59°; C11-C12-C13-C14 -74°	3.7
5	C1-S2-C3-C4 56°; C9-C10-C11-C12 -142°; C10-C11-C12-C13 65°; C11-C12-C13-C14 74°; C7 on C8 axial; C11 on C10 axial; C20 on C19 equatorial; C3 on C22 equatorial	4.7

### CS[C@H]1CCCCC[C@@H](CCO)C1

conformer	shape	ΔE (kJ/mol)
1	C1-S2-C3-C4 167°; C8-C9-C10-C11 -58°; C9-C10-C11-O12 -177°; C10-C11-O12-H33 57°	0.0
2	C1-S2-C3-C4 168°; C8-C9-C10-C11 -172°; C9-C10-C11-O12 61°; C10-C11-O12-H33 -65°	0.5
3	C1-S2-C3-C4 71°; C8-C9-C10-C11 -169°; C9-C10-C11-O12 -178°; C10-C11-O12-H33 -57°	1.4
4	C1-S2-C3-C4 68°; C8-C9-C10-C11 -72°; C9-C10-C11-O12 176°; C10-C11-O12-H33 59°	2.0
5	C1-S2-C3-C4 72°; C8-C9-C10-C11 -159°; C9-C10-C11-O12 -63°; C10-C11-O12-H33 -65°	2.8

### CS[C@H]1CCCCC[C@H]1CCCN1CNC[C@H]1C(N)=O

conformer	shape	ΔE (kJ/mol)
1	C1-S2-C3-C4 73°; C8-C9-C10-C11 72°; C9-C10-C11-C12 -173°; C10-C11-C12-N13 74°; C11-C12-N13-C14 -166°	0.0
2	C1-S2-C3-C4 78°; C8-C9-C10-C11 -171°; C9-C10-C11-C12 62°; C10-C11-C12-N13 -176°; C11-C12-N13-C14 -66°	3.0
3	C1-S2-C3-C4 56°; C8-C9-C10-C11 -59°; C9-C10-C11-C12 -174°; C10-C11-C12-N13 -177°; C11-C12-N13-C14 -172°	7.6
4	C1-S2-C3-C4 66°; C8-C9-C10-C11 65°; C9-C10-C11-C12 167°; C10-C11-C12-N13 71°; C11-C12-N13-C14 -80°	10.7
5	C1-S2-C3-C4 -36°; C8-C9-C10-C11 -60°; C9-C10-C11-C12 -159°; C10-C11-C12-N13 69°; C11-C12-N13-C14 -165°	16.6

### CS[C@H]1CCCCC[C@H]1CCCN1CNC[C@@H]1C(N)=O

conformer	shape	ΔE (kJ/mol)
1	C1-S2-C3-C4 61°; C8-C9-C10-C11 -176°; C9-C10-C11-C12 55°; C10-C11-C12-N13 56°; C11-C12-N13-C14 64°	0.0
2	C1-S2-C3-C4 61°; C8-C9-C10-C11 -176°; C9-C10-C11-C12 53°; C10-C11-C12-N13 55°; C11-C12-N13-C14 76°	6.6
3	C1-S2-C3-C4 57°; C8-C9-C10-C11 -177°; C9-C10-C11-C12 175°; C10-C11-C12-N13 179°; C11-C12-N13-C14 78°	7.9
4	C1-S2-C3-C4 59°; C8-C9-C10-C11 -170°; C9-C10-C11-C12 59°; C10-C11-C12-N13 72°; C11-C12-N13-C14 160°	9.7
5	C1-S2-C3-C4 60°; C8-C9-C10-C11 -171°; C9-C10-C11-C12 179°; C10-C11-C12-N13 178°; C11-C12-N13-C14 -65°	10.1

### CS[C@H]1CCCCC[C@@H]1CCCN1CNC[C@H]1C(N)=O

conformer	shape	ΔE (kJ/mol)
1	C1-S2-C3-C4 75°; C8-C9-C10-C11 78°; C9-C10-C11-C12 -177°; C10-C11-C12-N13 -56°; C11-C12-N13-C14 -62°	0.0
2	C1-S2-C3-C4 66°; C8-C9-C10-C11 75°; C9-C10-C11-C12 179°; C10-C11-C12-N13 -175°; C11-C12-N13-C14 -65°	3.7
3	C1-S2-C3-C4 72°; C8-C9-C10-C11 -61°; C9-C10-C11-C12 173°; C10-C11-C12-N13 176°; C11-C12-N13-C14 -172°	4.9
4	C1-S2-C3-C4 77°; C8-C9-C10-C11 61°; C9-C10-C11-C12 87°; C10-C11-C12-N13 -60°; C11-C12-N13-C14 -66°	7.2
5	C1-S2-C3-C4 72°; C8-C9-C10-C11 169°; C9-C10-C11-C12 179°; C10-C11-C12-N13 171°; C11-C12-N13-C14 58°	14.8